# Effects of one substituent (computed, isolated molecules, 298.15 K, ±2 kJ/mol)

## Deprotonation enthalpy

substituent,molecule,product,deprotonation enthalpy (kJ/mol)
nitro,C=CC(OC=N)[N+](=O)[O-],C=C[C-](OC=N)[N+](=O)[O-],1418
acetyl,C=CC(OC=N)C(C)=O,C=C[C-](OC=N)C(C)=O,1456
carboxy,C=CC(OC=N)C(=O)O,C=C[C-](OC=N)C(=O)O,1447
cyano,C=CC(C#N)OC=N,C=C[C-](C#N)OC=N,1453
formyl,C=CC(C=O)OC=N,C=C[C-](C=O)OC=N,1437
carbamoyl,C=CC(OC=N)C(N)=O,C=C[C-](OC=N)C(N)=O,1472
methoxycarbonyl,C=CC(OC=N)C(=O)OC,C=C[C-](OC=N)C(=O)OC,1469
methylsulfonyl,C=CC(OC=N)S(C)(=O)=O,C=C[C-](OC=N)S(C)(=O)=O,1453

substituent,molecule,product,deprotonation enthalpy (kJ/mol)
phenyl,CC#CCC(=O)C(O)c1ccccc1,CC#C[CH-]C(=O)C(O)c1ccccc1,1426
ethynyl,C#CC(O)C(=O)CC#CC,C#CC(O)C(=O)[CH-]C#CC,1421
hydroxy,CC#CCC(=O)C(O)O,CC#C[CH-]C(=O)C(O)O,1424
H,CC#CCC(=O)CO,CC#C[CH-]C(=O)CO,1440
4-methylphenyl,CC#CCC(=O)C(O)c1ccc(C)cc1,CC#C[CH-]C(=O)C(O)c1ccc(C)cc1,1428
fluoro,CC#CCC(=O)C(O)F,CC#C[CH-]C(=O)C(O)F,1411
nitro,CC#CCC(=O)C(O)[N+](=O)[O-],CC#C[CH-]C(=O)C(O)[N+](=O)[O-],1376

## Proton affinity

substituent,molecule,product,proton affinity (kJ/mol)
hydroxy,O=[N+]([O-])N1CCOC(O)C1,O=[N+]([O-])[NH+]1CCOC(O)C1,828
benzyl,O=[N+]([O-])N1CCOC(Cc2ccccc2)C1,O=[N+]([O-])[NH+]1CCOC(Cc2ccccc2)C1,838
methylsulfonyl,CS(=O)(=O)C1CN([N+](=O)[O-])CCO1,CS(=O)(=O)C1C[NH+]([N+](=O)[O-])CCO1,837
bromo,O=[N+]([O-])N1CCOC(Br)C1,O=[N+]([O-])[NH+]1CCOC(Br)C1,816
carboxy,O=C(O)C1CN([N+](=O)[O-])CCO1,O=C(O)C1C[NH+]([N+](=O)[O-])CCO1,830
dimethylamino,CN(C)C1CN([N+](=O)[O-])CCO1,CN(C)C1C[NH+]([N+](=O)[O-])CCO1,822
vinyl,C=CC1CN([N+](=O)[O-])CCO1,C=CC1C[NH+]([N+](=O)[O-])CCO1,816
amino,NC1CN([N+](=O)[O-])CCO1,NC1C[NH+]([N+](=O)[O-])CCO1,822